Tautomers (calculated, isolated molecules, 298.15 K, ±0.4 kcal/mol):

| tautomer A | tautomer B | ΔH (A to B) (kcal/mol) | ΔG (A to B) (kcal/mol) |
| --- | --- | --- | --- |
| CC=C1NC(SC)=CS1 | CCc1nc(SC)cs1 | -21.3 | -20.5 |
| CC=C1NC([N+](=O)[O-])=CS1 | CCc1nc([N+](=O)[O-])cs1 | -20.1 | -19.4 |
| CC=C1NC=CS1 | CCc1nccs1 | -21.8 | -21.2 |
| CN(C)c1csc(C(=N)O)n1 | CN(C)c1csc(C(N)=O)n1 | -12.3 | -13.0 |